Conformers, computed (isolated molecules, atoms numbered as in the SMILES, hydrogens last, machine-learned potential, ±0.004 eV)

CC(C)(C)c1ccc(CN)cc1

{"conformer": "1", "shape": "C1-C2-C5-C6 120°; C7-C8-C9-N10 -89°; C8-C9-N10-H26 -58°", "delta_e_ev": 0.000}
{"conformer": "2", "shape": "C1-C2-C5-C6 -124°; C7-C8-C9-N10 -42°; C8-C9-N10-H26 177°", "delta_e_ev": 0.007}

CC(C)c1ccc(C(=O)O)cc1

{"conformer": "1", "shape": "C1-C2-C4-C5 62°; C6-C7-C8-O9 0°; C7-C8-O10-H22 180°", "delta_e_ev": 0.000}
{"conformer": "2", "shape": "C1-C2-C4-C5 -123°; C6-C7-C8-O9 -19°; C7-C8-O10-H22 -7°", "delta_e_ev": 0.259}

CC(C)c1ccc(C2CCC2)cc1

{"conformer": "1", "shape": "C1-C2-C4-C5 62°; C6-C7-C8-C9 53°", "delta_e_ev": 0.000}
{"conformer": "2", "shape": "C1-C2-C4-C5 -61°; C6-C7-C8-C9 -164°", "delta_e_ev": 0.068}